Electron affinities of radicals, calculated (isolated molecules, 298.15 K, ±2 kJ/mol)

| radical | anion | electron affinity (kJ/mol) |
| --- | --- | --- |
| COC(=O)[CH]NC(=O)c1cccc(C2CC2)c1 | COC(=O)[CH-]NC(=O)c1cccc(C2CC2)c1 | 170.2 |
| C=CCS(=O)(=O)N[CH]C(N)=O | C=CCS(=O)(=O)N[CH-]C(N)=O | 222.7 |
| C=C[CH]S(=O)(=O)NCC(N)=O | C=C[CH-]S(=O)(=O)NCC(N)=O | 234.2 |
| O=C1[CH]C(C(F)(F)F)CN1Cl | O=C1[CH-]C(C(F)(F)F)CN1Cl | 244.3 |
| [O]Cc1ccc([N+](=O)[O-])cc1 | O=[N+]([O-])c1ccc(C[O-])cc1 | 257.1 |
| O=C([CH]C(F)(F)F)c1ccccc1 | O=C([CH-]C(F)(F)F)c1ccccc1 | 283.5 |
| COC(=O)C[N]C(=O)c1cccc(C2CC2)c1 | COC(=O)C[N-]C(=O)c1cccc(C2CC2)c1 | 303.4 |
| C=CCS(=O)(=O)[N]CC(N)=O | C=CCS(=O)(=O)[N-]CC(N)=O | 337.5 |
| C=CCS(=O)(=O)NCC([NH])=O | C=CCS(=O)(=O)NCC([NH-])=O | 366.4 |